# Bond strengths (computed, gas phase, 298.15 K, some bonds left out, ±2 kJ/mol)

## COCCCC(Br)C(C)(C)C

bond	radicals formed	bond dissociation enthalpy (kJ/mol)
C-Br	COCCC[CH]C(C)(C)C + [Br]	299.6
C-C	COCCCC(Br)[C](C)C + [CH3]	342.4
C-O	[CH3] + CC(C)(C)C(Br)CCC[O]	352.3
C-C	COCCC[CH]Br + C[C](C)C	355.5
C-O	C[O] + [CH2]CCC(Br)C(C)(C)C	361.6
C-C	[CH2]OC + [CH2]CC(Br)C(C)(C)C	366.4
C-C	[CH2]COC + [CH2]C(Br)C(C)(C)C	367.5
C-C	[CH2]CCOC + CC(C)(C)[CH]Br	369.8
C-H	CO[CH]CCC(Br)C(C)(C)C + [H]	396.5
C-H	COCC[CH]C(Br)C(C)(C)C + [H]	398.5
C-H	[CH2]OCCCC(Br)C(C)(C)C + [H]	402.3
C-H	COCCC[C](Br)C(C)(C)C + [H]	404.4
C-H	COC[CH]CC(Br)C(C)(C)C + [H]	417.5
C-H	[CH2]C(C)(C)C(Br)CCCOC + [H]	426.0

## C=CC1CCCC(C(=O)O)N1

bond	radicals formed	bond dissociation enthalpy (kJ/mol)
C-H	C=C[C]1CCCC(C(=O)O)N1 + [H]	330.7
C-C	C=CC1CCC[CH]N1 + O=[C]O	354.8
C-C	[CH]=C + O=C(O)C1CCC[CH]N1	393.4
N-H	C=CC1CCCC(C(=O)O)[N]1 + [H]	396.0
C-H	C=CC1C[CH]CC(C(=O)O)N1 + [H]	416.2
C-H	C=CC1CC[CH]C(C(=O)O)N1 + [H]	420.4
C-H	C=CC1[CH]CCC(C(=O)O)N1 + [H]	421.9
C-O	C=CC1CCCC([C]=O)N1 + [OH]	450.6
C-H	C=[C]C1CCCC(C(=O)O)N1 + [H]	458.4
C-H	[CH]=CC1CCCC(C(=O)O)N1 + [H]	466.0

## CCC1CCC=CC1P(C)C

bond	radicals formed	bond dissociation enthalpy (kJ/mol)
C-P	CCC1[CH]C=CCC1 + C[P]C	236.1
C-P	CCC1CCC=CC1[P]C + [CH3]	310.0
C-H	CCC1CCC=C[C]1P(C)C + [H]	340.9
C-H	CCC1C[CH]C=CC1P(C)C + [H]	350.3
C-C	[CH2]C + CP(C)C1[CH]CCC=C1	357.3
C-C	[CH3] + [CH2]C1CCC=CC1P(C)C	374.2
C-H	CC[C]1CCC=CC1P(C)C + [H]	399.0
C-H	[CH2]P(C)C1C=CCCC1CC + [H]	407.5
C-H	C[CH]C1CCC=CC1P(C)C + [H]	411.4
C-H	CCC1[CH]CC=CC1P(C)C + [H]	413.3
C-H	[CH2]CC1CCC=CC1P(C)C + [H]	421.4
C-H	CCC1CCC=[C]C1P(C)C + [H]	455.4
C-H	CCC1CC[C]=CC1P(C)C + [H]	457.1

## CC(=O)c1coc([N+](=O)[O-])n1

bond	radicals formed	bond dissociation enthalpy (kJ/mol)
C-N	CC(=O)c1co[c]n1 + O=[N+][O-]	283.2
C-C	[CH3] + O=[C]c1coc([N+](=O)[O-])n1	375.1
C-H	[CH2]C(=O)c1coc([N+](=O)[O-])n1 + [H]	400.0
C-C	C[C]=O + O=[N+]([O-])c1n[c]co1	439.6
C-H	CC(=O)c1[c]oc([N+](=O)[O-])n1 + [H]	515.9

## Cc1c(S(C)(=O)=O)cnc(N(C)Cc2nnon2)c1F

bond	radicals formed	bond dissociation enthalpy (kJ/mol)
C-N	C[N]c1ncc(S(C)(=O)=O)c(C)c1F + [CH2]c1nnon1	274.8
C-S	Cc1c([S](=O)=O)cnc(N(C)Cc2nnon2)c1F + [CH3]	300.2
C-N	Cc1c(S(C)(=O)=O)cnc([N]Cc2nnon2)c1F + [CH3]	317.2
C-H	Cc1c(S(C)(=O)=O)cnc(N(C)[CH]c2nnon2)c1F + [H]	348.3
C-H	[CH2]c1c(S(C)(=O)=O)cnc(N(C)Cc2nnon2)c1F + [H]	381.6
C-H	[CH2]N(Cc1nnon1)c1ncc(S(C)(=O)=O)c(C)c1F + [H]	391.4
C-N	Cc1c(F)[c]ncc1S(C)(=O)=O + C[N]Cc1nnon1	407.3
C-H	[CH2]S(=O)(=O)c1cnc(N(C)Cc2nnon2)c(F)c1C + [H]	434.2
C-C	[CH2]N(C)c1ncc(S(C)(=O)=O)c(C)c1F + [c]1nnon1	444.5
C-C	[CH3] + CN(Cc1nnon1)c1ncc(S(C)(=O)=O)[c]c1F	449.3
C-H	Cc1c(S(C)(=O)=O)[c]nc(N(C)Cc2nnon2)c1F + [H]	460.9
C-F	Cc1[c]c(N(C)Cc2nnon2)ncc1S(C)(=O)=O + [F]	500.2

## C=CCC=NOC(=O)CC#CC

bond	radicals formed	bond dissociation enthalpy (kJ/mol)
N-O	C=CCC=[N] + CC#CCC([O])=O	210.5
C-O	C=CCC=N[O] + CC#CC[C]=O	303.8
C-C	C=CCC=NO[C]=O + [CH2]C#CC	323.1
C-H	C=C[CH]C=NOC(=O)CC#CC + [H]	325.5
C-C	[CH2]C=C + [CH]=NOC(=O)CC#CC	344.7
C-H	C=CCC=NOC(=O)[CH]C#CC + [H]	353.1
C-C	[CH]=C + [CH2]C=NOC(=O)CC#CC	364.8
C-H	[CH2]C#CCC(=O)ON=CCC=C + [H]	382.0
C-H	C=CC[C]=NOC(=O)CC#CC + [H]	436.2
C-H	C=[C]CC=NOC(=O)CC#CC + [H]	455.5
C-H	[CH]=CCC=NOC(=O)CC#CC + [H]	467.0
C-C	[CH2]C(=O)ON=CCC=C + [C]#CC	494.5
C-C	[C]#CCC(=O)ON=CCC=C + [CH3]	528.1